Computed geometry (isolated molecules, Å, at the energy minimum)

24
C9H10N2O3
H -2.587 -5.235 -0.679
C 1.259 4.069 0.625
H -2.950 -3.965 0.522
C 1.978 1.820 0.079
H 3.288 3.497 0.237
C -2.572 -4.171 -0.475
H -1.379 1.941 0.557
C -0.055 3.623 0.713
H 0.976 -3.002 -0.693
H -0.725 -0.167 0.052
C 1.056 -1.005 -0.325
N 0.260 0.049 -0.039
O -1.193 -3.789 -0.573
H 1.496 5.108 0.799
C -0.965 -2.492 -0.345
H -3.164 -3.630 -1.207
C 2.263 3.163 0.308
H -0.850 4.313 0.959
O -1.828 -1.684 -0.073
C 0.658 1.381 0.171
N 0.370 -2.231 -0.469
O 2.260 -1.003 -0.468
H 2.760 1.121 -0.165
C -0.356 2.289 0.488

Structure: COC(=O)NC(=O)Nc1ccccc1

16
C6H8O2
C -1.689 -0.930 1.854
C 1.540 0.632 -1.518
C -0.528 -1.106 1.207
C -0.078 -0.181 0.195
H -1.591 -2.459 2.975
H 1.181 2.394 -2.647
C 1.078 -0.307 -0.483
C 0.681 1.823 -1.872
H -2.341 -0.092 1.649
H -0.296 1.498 -2.231
H 0.521 2.455 -0.999
H 1.745 -1.138 -0.293
O -2.199 -1.731 2.814
H 0.100 -1.959 1.440
H -0.729 0.661 -0.013
O 2.605 0.440 -2.079

Structure: CC(=O)/C=C/C=C/O

16
C6H8O2
C -1.300 -0.245 2.348
H -1.020 -1.232 2.716
H 0.507 0.130 -3.101
O 0.212 1.096 1.116
H -0.651 -1.465 -1.939
H -2.360 -0.283 2.096
C -0.651 -0.820 -0.006
H -1.128 0.501 3.117
C -0.225 -0.704 -1.292
H 1.496 1.035 0.211
O 2.226 1.112 -0.456
C -0.492 0.088 1.123
H -1.302 -1.661 0.197
H 2.319 1.364 -2.442
C 0.644 0.176 -2.029
C 1.725 0.908 -1.659

Structure: CC(=O)/C=C\C=C/O

16
C6H8O2
H -0.816 3.762 0.298
H -0.172 -2.907 2.305
H 0.159 2.706 -2.119
C -0.151 1.503 -0.389
H -0.524 -3.366 0.621
H 1.138 -3.080 1.110
C -0.040 -1.301 0.904
C 0.109 -2.757 1.268
C 0.341 -0.950 -0.478
H -0.471 1.470 0.643
H 0.598 0.382 -2.056
H 0.693 -1.765 -1.097
O -0.452 -0.489 1.716
C -0.156 2.651 -1.085
O -0.542 3.857 -0.619
C 0.284 0.285 -1.022

Structure: CC(=O)/C=C\C=C\O

25
C11H8N4O2
N 1.950 2.744 0.841
C 1.375 0.608 -0.792
C 2.409 1.499 -0.948
N 2.729 2.542 -0.190
C 2.454 0.049 -2.511
C -1.341 0.337 1.762
C 0.107 2.237 2.236
C -1.904 -1.993 -0.079
O -2.738 -1.962 0.803
C 0.882 1.920 1.096
H -2.452 -2.619 -2.040
C -0.606 -0.002 0.646
N 1.425 -0.328 -1.822
H -2.458 -3.898 -0.823
O 3.113 1.140 -2.064
C -1.922 -3.026 -1.179
N -0.876 -1.089 -0.191
H 2.842 -0.413 -3.402
C -0.973 1.456 2.544
H -2.195 -0.260 2.031
C 0.519 0.797 0.303
H -0.919 -3.307 -1.495
H 0.395 3.092 2.830
H -0.243 -1.214 -0.968
H -1.574 1.689 3.412

Structure: CC(=O)Nc1cccc2nnc3ocnc3c12